# Bond lengths and angles, computed (gas phase, atoms numbered as in the SMILES, hydrogens last)

## C=C[C@H](CCl)OC(=O)COC(F)(F)F

bond	length (Å)
C1=C2	1.331
C2-C3	1.496
C3-C4	1.511
C4-Cl5	1.779
C3-O6	1.443
O6-C7	1.344
C7=O8	1.196
C7-C9	1.515
C9-O10	1.417
O10-C11	1.342
C11-F12	1.340
C11-F13	1.316
C11-F14	1.334

angle	value (degrees)
C1-C2-C3	122.7
C2-C3-C4	111.3
C2-C3-O6	109.4
C4-C3-O6	106.3
C3-C4-Cl5	111.3
C3-O6-C7	115.8
O6-C7-O8	125.8
O6-C7-C9	108.2
O8-C7-C9	126.0
C7-C9-O10	111.4
C9-O10-C11	115.0
O10-C11-F12	111.9
O10-C11-F13	108.3
O10-C11-F14	112.8

## C=C[C@H](CCl)OC(=O)CP(C)C

bond	length (Å)
C1=C2	1.331
C2-C3	1.493
C3-C4	1.518
C4-Cl5	1.783
C3-O6	1.439
O6-C7	1.350
C7=O8	1.208
C7-C9	1.491
C9-P10	1.865
P10-C11	1.833
P10-C12	1.837

angle	value (degrees)
C1-C2-C3	122.4
C2-C3-C4	114.0
C2-C3-O6	106.7
C4-C3-O6	110.2
C3-C4-Cl5	112.3
C3-O6-C7	115.9
O6-C7-O8	123.3
O6-C7-C9	111.0
O8-C7-C9	125.6
C7-C9-P10	113.2
C9-P10-C11	100.4
C9-P10-C12	101.1
C11-P10-C12	99.4

## C=C[C@H](CCl)OC(=O)C[SiH3]

bond	length (Å)
C1=C2	1.330
C2-C3	1.493
C3-C4	1.520
C4-Cl5	1.784
C3-O6	1.439
O6-C7	1.351
C7=O8	1.205
C7-C9	1.492
C9-Si10	1.888

angle	value (degrees)
C1-C2-C3	122.6
C2-C3-C4	113.5
C2-C3-O6	106.7
C4-C3-O6	110.3
C3-C4-Cl5	112.1
C3-O6-C7	116.0
O6-C7-O8	123.4
O6-C7-C9	110.8
O8-C7-C9	125.8
C7-C9-Si10	111.3

## C=C[C@H](CCl)OC(=O)Cc1ccc(F)cc1

bond	length (Å)
C1=C2	1.331
C2-C3	1.495
C3-C4	1.515
C4-Cl5	1.780
C3-O6	1.438
O6-C7	1.350
C7=O8	1.202
C7-C9	1.509
C9-C10	1.510
C10:C11	1.392
C11:C12	1.390
C12:C13	1.382
C13-F14	1.344
C13:C15	1.383
C15:C16	1.389
C16:C10	1.394

angle	value (degrees)
C1-C2-C3	122.9
C2-C3-C4	111.0
C2-C3-O6	108.5
C4-C3-O6	107.0
C3-C4-Cl5	111.1
C3-O6-C7	117.0
O6-C7-O8	124.6
O6-C7-C9	110.1
O8-C7-C9	125.2
C7-C9-C10	109.1
C9-C10-C11	120.9
C9-C10-C16	119.9
C11-C10-C16	119.0
C10-C11-C12	120.9

## C=C[C@H](CCl)OC(=O)Cc1ccc(N)cc1

bond	length (Å)
C1=C2	1.330
C2-C3	1.501
C3-C4	1.514
C4-Cl5	1.781
C3-O6	1.427
O6-C7	1.351
C7=O8	1.202
C7-C9	1.508
C9-C10	1.509
C10:C11	1.392
C11:C12	1.389
C12:C13	1.396
C13-N14	1.396
C13:C15	1.396
C15:C16	1.387
C16:C10	1.394

angle	value (degrees)
C1-C2-C3	124.9
C2-C3-C4	110.0
C2-C3-O6	111.4
C4-C3-O6	106.6
C3-C4-Cl5	111.6
C3-O6-C7	116.2
O6-C7-O8	124.1
O6-C7-C9	110.3
O8-C7-C9	125.6
C7-C9-C10	109.3
C9-C10-C11	121.3
C9-C10-C16	120.4
C11-C10-C16	118.2
C10-C11-C12	121.1

## C=C[C@H](CCl)OC(C)=O

bond	length (Å)
C1=C2	1.331
C2-C3	1.497
C3-C4	1.511
C4-Cl5	1.780
C3-O6	1.438
O6-C7	1.352
C7-C8	1.498
C7=O9	1.203

angle	value (degrees)
C1-C2-C3	122.9
C2-C3-C4	110.7
C2-C3-O6	109.6
C4-C3-O6	106.4
C3-C4-Cl5	111.5
C3-O6-C7	115.7
O6-C7-C8	110.6
O6-C7-O9	123.7
C8-C7-O9	125.7